# Reaction thermochemistry, computed (gas phase, 298.15 K, ±3 kJ/mol)

{"reaction": "CC(=O)C1CCCC(C)O1 + methylamine, CN -> CN=C(C)C1CCCC(C)O1 + water, O", "type": "imine formation with methylamine", "heat_of_reaction_kj_per_mol": -1.7}
{"reaction": "CC(=O)C1CCCC(F)O1 + water, O -> CC(O)(O)C1CCCC(F)O1", "type": "hydration of the carbonyl group", "heat_of_reaction_kj_per_mol": -31.0}